# Computed enthalpies of homolysis (gas phase, 298.15 K, machine-learned potential, ±1.8 kJ/mol)

## CS(=O)C=CB(O)O

bond	radicals formed	enthalpy of homolysis (kJ/mol)
C-S	[CH3] (methyl radical) + O=[S]C=CB(O)O	216.8
C-S	C[S]=O + [CH]=CB(O)O	273.7
C-H	CS(=O)C=[C]B(O)O + [H] (hydrogen atom)	427.0
C-H	[CH2]S(=O)C=CB(O)O + [H] (hydrogen atom)	429.0
C-H	CS(=O)[C]=CB(O)O + [H] (hydrogen atom)	435.2
O-H	CS(=O)C=CB([O])O + [H] (hydrogen atom)	490.0
C-B	[CH]=CS(C)=O + O[B]O	496.5
B-O	CS(=O)C=C[B]O + [OH] (hydroxyl radical)	631.1

## NCC=CB(O)O

bond	radicals formed	enthalpy of homolysis (kJ/mol)
C-N	[NH2] (amino radical) + [CH2]C=CB(O)O	302.6
C-H	N[CH]C=CB(O)O + [H] (hydrogen atom)	323.3
C-C	[CH2]N + [CH]=CB(O)O	394.6
N-H	[NH]CC=CB(O)O + [H] (hydrogen atom)	430.0
C-H	NC[C]=CB(O)O + [H] (hydrogen atom)	440.3
C-H	NCC=[C]B(O)O + [H] (hydrogen atom)	448.0
O-H	NCC=CB([O])O + [H] (hydrogen atom)	493.3
C-B	[CH]=CCN + O[B]O	498.4
B-O	NCC=C[B]O + [OH] (hydroxyl radical)	637.2

## OB(O)C=CF

bond	radicals formed	enthalpy of homolysis (kJ/mol)
C-H	OB(O)[C]=CF + [H] (hydrogen atom)	464.4
C-H	OB(O)C=[C]F + [H] (hydrogen atom)	467.3
O-H	[O]B(O)C=CF + [H] (hydrogen atom)	489.0
C-B	O[B]O + [CH]=CF	513.6
C-F	[CH]=CB(O)O + [F] (fluorine atom)	522.9
B-O	[OH] (hydroxyl radical) + O[B]C=CF	622.0

## OB(O)C=C[SiH3]

bond	radicals formed	enthalpy of homolysis (kJ/mol)
Si-H	OB(O)C=C[SiH2] + [H] (hydrogen atom)	374.9
C-Si	[CH]=CB(O)O + [SiH3]	391.4
C-H	OB(O)[C]=C[SiH3] + [H] (hydrogen atom)	417.7
C-H	OB(O)C=[C][SiH3] + [H] (hydrogen atom)	418.1
C-B	O[B]O + [CH]=C[SiH3]	467.6
O-H	[O]B(O)C=C[SiH3] + [H] (hydrogen atom)	479.6
B-O	[OH] (hydroxyl radical) + O[B]C=C[SiH3]	619.9

## C=C(C)C=CBr

bond	radicals formed	enthalpy of homolysis (kJ/mol)
C-Br	[CH]=CC(=C)C + [Br] (bromine atom)	336.6
C-H	[CH2]C(=C)C=CBr + [H] (hydrogen atom)	381.2
C-C	C=[C]C=CBr + [CH3] (methyl radical)	383.5
C-H	C=C(C)[C]=CBr + [H] (hydrogen atom)	428.2
C-H	C=C(C)C=[C]Br + [H] (hydrogen atom)	455.0
C-C	C=[C]C + [CH]=CBr	471.0
C-H	[CH]=C(C)C=CBr + [H] (hydrogen atom)	472.4

## C=CCC=CBr

bond	radicals formed	enthalpy of homolysis (kJ/mol)
C-H	C=C[CH]C=CBr + [H] (hydrogen atom)	313.1
C-Br	[CH]=CCC=C + [Br] (bromine atom)	338.6
C-C	[CH]=C (vinyl radical) + [CH2]C=CBr	354.3
C-C	[CH2]C=C (allyl radical) + [CH]=CBr	358.4
C-H	C=CC[C]=CBr + [H] (hydrogen atom)	445.9
C-H	C=[C]CC=CBr + [H] (hydrogen atom)	452.9
C-H	C=CCC=[C]Br + [H] (hydrogen atom)	455.1
C-H	[CH]=CCC=CBr + [H] (hydrogen atom)	465.5

## CC#CC=CBr

bond	radicals formed	enthalpy of homolysis (kJ/mol)
C-Br	[CH]=CC#CC + [Br] (bromine atom)	344.4
C-H	[CH2]C#CC=CBr + [H] (hydrogen atom)	366.5
C-H	CC#C[C]=CBr + [H] (hydrogen atom)	416.7
C-H	CC#CC=[C]Br + [H] (hydrogen atom)	460.1
C-C	[CH3] (methyl radical) + [C]#CC=CBr	519.2
C-C	[C]#CC + [CH]=CBr	572.3

## CC(C)C=CBr

bond	radicals formed	enthalpy of homolysis (kJ/mol)
C-C	[CH3] (methyl radical) + C[CH]C=CBr	305.3
C-Br	[CH]=CC(C)C + [Br] (bromine atom)	338.3
C-H	C[C](C)C=CBr + [H] (hydrogen atom)	346.2
C-C	C[CH]C (isopropyl radical) + [CH]=CBr	413.9
C-H	[CH2]C(C)C=CBr + [H] (hydrogen atom)	427.2
C-H	CC(C)[C]=CBr + [H] (hydrogen atom)	444.6
C-H	CC(C)C=[C]Br + [H] (hydrogen atom)	454.2